## Reaction enthalpies from bond strengths (calculated, gas phase, 298.15 K, bond dissociation enthalpies in kJ/mol, ±2 kJ/mol)

CCCC=NCC(=O)O + [H][H] -> CC(=O)O + CCCC=N
Broken: C-N in CCCC=NCC(=O)O 293, H-H in [H][H] 435
Formed: C-H in CC(=O)O 413, N-H in CCCC=N 375
ΔH = 728 - 788 = -60 kJ/mol